Computed acidities of N#CC=COP(=O)(O)O (gas phase, 298.15 K, from a machine-learned potential, ±2 kJ/mol):

ion formed: atom; deprotonation enthalpy (kJ/mol)
- N#CC=COP(=O)([O-])O: O; 1297